One bond to hydrogen stretched or pressed, calculated positions (nm) and forces (kJ/mol/nm, ±9). Atoms in the order of the SMILES, hydrogens last

molecule,bond,relaxed length (nm),length (nm),"force on H, away from its neighbour (kJ/mol/nm)",energy above the relaxed shape (kJ/mol)
COCNC(=O)[C@H](N)C(F)(F)F,C3–H16,0.1086,0.1194,-2583,15.5

# COCNC(=O)[C@H](N)C(F)(F)F

atom,x (nm),y (nm),z (nm),Fx (kJ/mol/nm),Fy (kJ/mol/nm),Fz (kJ/mol/nm)
C1,-0.1247,-0.1841,-0.2157,6,-30,-14
O2,-0.2159,-0.0783,-0.1920,-47,163,48
C3,-0.1519,0.0418,-0.1591,-1660,1575,-42
N4,-0.0906,0.0401,-0.0287,-125,39,-27
C5,0.0421,0.0203,-0.0113,50,-4,-14
O6,0.1225,0.0065,-0.1014,-8,5,-7
C7,0.0846,0.0124,0.1362,0,-2,6
N8,-0.0153,0.0693,0.2245,-1,-23,-25
C9,0.2226,0.0746,0.1559,-37,1,10
F10,0.2530,0.0750,0.2869,0,-4,13
F11,0.2241,0.2021,0.1154,7,5,-6
F12,0.3194,0.0093,0.0938,16,-4,-13
H13,-0.0518,-0.1563,-0.2920,7,1,-9
H14,-0.1835,-0.2689,-0.2497,11,23,9
H15,-0.0711,-0.2115,-0.1247,9,-4,9
H16,-0.2367,0.1259,-0.1611,1833,-1820,42
H17,-0.0731,0.0653,-0.2309,-68,56,2
H18,-0.1471,0.0443,0.0546,1,-2,-2
H19,0.0956,-0.0937,0.1594,0,6,4
H20,-0.0132,0.1704,0.2198,1,20,-4
H21,0.0032,0.0432,0.3202,4,-2,19